**Computed bond lengths and angles (isolated molecules, atoms numbered as in the SMILES, hydrogens last)**

NC[C@H](Br)Cc1cccs1:

bond: length (Å)
N1-C2: 1.457
C2-C3: 1.517
C3-Br4: 1.966
C3-C5: 1.525
C5-C6: 1.497
C6:C7: 1.368
C7:C8: 1.422
C8:C9: 1.365
C9:S10: 1.712
S10:C6: 1.722
N1-H11: 1.010
N1-H12: 1.012
C2-H13: 1.094
C2-H14: 1.092
C3-H15: 1.087
C5-H16: 1.089
C5-H17: 1.088
C7-H18: 1.080
C8-H19: 1.079
C9-H20: 1.077

angle: value (degrees)
N1-C2-C3: 111.2
C2-C3-Br4: 109.0
C2-C3-C5: 114.5
Br4-C3-C5: 108.2
C3-C5-C6: 111.3
C5-C6-C7: 127.8
C5-C6-S10: 121.5
C7-C6-S10: 110.6
C6-C7-C8: 113.1
C7-C8-C9: 112.4
C8-C9-S10: 111.4
C9-S10-C6: 92.4

NC[C@H](C=O)CC=O:

bond: length (Å)
N1-C2: 1.461
C2-C3: 1.522
C3-C4: 1.511
C4=O5: 1.210
C3-C6: 1.528
C6-C7: 1.501
C7=O8: 1.208
N1-H9: 1.012
N1-H10: 1.010
C2-H11: 1.094
C2-H12: 1.091
C3-H13: 1.095
C4-H14: 1.102
C6-H15: 1.092
C6-H16: 1.095
C7-H17: 1.104

angle: value (degrees)
N1-C2-C3: 110.6
C2-C3-C4: 111.6
C2-C3-C6: 112.3
C4-C3-C6: 110.0
C3-C4-O5: 123.8
C3-C6-C7: 114.5
C6-C7-O8: 124.5

NC[C@H](CB(O)O)Cc1ccccc1:

bond: length (Å)
N1-C2: 1.471
C2-C3: 1.529
C3-C4: 1.534
C4-B5: 1.586
B5-O6: 1.354
B5-O7: 1.371
C3-C8: 1.539
C8-C9: 1.504
C9:C10: 1.393
C10:C11: 1.392
C11:C12: 1.389
C12:C13: 1.392
C13:C14: 1.389
C14:C9: 1.396
N1-H15: 1.011
N1-H16: 1.012
C2-H17: 1.094
C2-H18: 1.092
C3-H19: 1.097
C4-H20: 1.093
C4-H21: 1.098
O6-H22: 0.982
O7-H23: 0.960
C8-H24: 1.094
C8-H25: 1.093
C10-H26: 1.082
C11-H27: 1.081
C12-H28: 1.081
C13-H29: 1.081
C14-H30: 1.083

angle: value (degrees)
N1-C2-C3: 112.1
C2-C3-C4: 113.7
C2-C3-C8: 108.0
C4-C3-C8: 110.7
C3-C4-B5: 120.8
C4-B5-O6: 126.0
C4-B5-O7: 115.7
O6-B5-O7: 118.3
C3-C8-C9: 113.9
C8-C9-C10: 121.3
C8-C9-C14: 120.2
C10-C9-C14: 118.4
C9-C10-C11: 120.9
C10-C11-C12: 120.1

NC[C@H](CB(O)O)c1ccncc1:

bond: length (Å)
N1-C2: 1.460
C2-C3: 1.530
C3-C4: 1.534
C4-B5: 1.578
B5-O6: 1.369
B5-O7: 1.370
C3-C8: 1.506
C8:C9: 1.391
C9:C10: 1.391
C10:N11: 1.334
N11:C12: 1.337
C12:C13: 1.388
C13:C8: 1.395
N1-H14: 1.012
N1-H15: 1.010
C2-H16: 1.092
C2-H17: 1.095
C3-H18: 1.094
C4-H19: 1.094
C4-H20: 1.095
O6-H21: 0.956
O7-H22: 0.959
C9-H23: 1.082
C10-H24: 1.083
C12-H25: 1.083
C13-H26: 1.082

angle: value (degrees)
N1-C2-C3: 109.8
C2-C3-C4: 110.2
C2-C3-C8: 110.0
C4-C3-C8: 112.9
C3-C4-B5: 113.0
C4-B5-O6: 124.5
C4-B5-O7: 118.0
O6-B5-O7: 116.9
C3-C8-C9: 121.5
C3-C8-C13: 121.8
C9-C8-C13: 116.7
C8-C9-C10: 119.6
C9-C10-N11: 123.9
C10-N11-C12: 116.4

NC[C@H](CC(=O)O)CC1CCC1:

bond: length (Å)
N1-C2: 1.472
C2-C3: 1.528
C3-C4: 1.537
C4-C5: 1.516
C5=O6: 1.202
C5-O7: 1.342
C3-C8: 1.531
C8-C9: 1.514
C9-C10: 1.546
C10-C11: 1.544
C11-C12: 1.544
C12-C9: 1.547
N1-H13: 1.012
N1-H14: 1.012
C2-H15: 1.090
C2-H16: 1.094
C3-H17: 1.094
C4-H18: 1.086
C4-H19: 1.092
O7-H20: 0.982
C8-H21: 1.096
C8-H22: 1.095
C9-H23: 1.091
C10-H24: 1.088
C10-H25: 1.091
C11-H26: 1.087
C11-H27: 1.089
C12-H28: 1.092
C12-H29: 1.088

angle: value (degrees)
N1-C2-C3: 111.4
C2-C3-C4: 113.2
C2-C3-C8: 110.9
C4-C3-C8: 110.5
C3-C4-C5: 114.0
C4-C5-O6: 123.3
C4-C5-O7: 115.4
O6-C5-O7: 121.3
C3-C8-C9: 114.0
C8-C9-C10: 118.8
C8-C9-C12: 118.5
C10-C9-C12: 88.1
C9-C10-C11: 88.2
C10-C11-C12: 88.2

NC[C@H](CC(=O)O)c1ccc(C(F)(F)F)cc1:

bond: length (Å)
N1-C2: 1.460
C2-C3: 1.530
C3-C4: 1.525
C4-C5: 1.501
C5=O6: 1.204
C5-O7: 1.348
C3-C8: 1.509
C8:C9: 1.394
C9:C10: 1.389
C10:C11: 1.390
C11-C12: 1.498
C12-F13: 1.338
C12-F14: 1.338
C12-F15: 1.342
C11:C16: 1.390
C16:C17: 1.388
C17:C8: 1.397
N1-H18: 1.012
N1-H19: 1.010
C2-H20: 1.091
C2-H21: 1.095
C3-H22: 1.093
C4-H23: 1.090
C4-H24: 1.092
O7-H25: 0.966
C9-H26: 1.081
C10-H27: 1.080
C16-H28: 1.080
C17-H29: 1.082

angle: value (degrees)
N1-C2-C3: 110.0
C2-C3-C4: 110.6
C2-C3-C8: 111.5
C4-C3-C8: 111.5
C3-C4-C5: 112.4
C4-C5-O6: 125.7
C4-C5-O7: 111.8
O6-C5-O7: 122.4
C3-C8-C9: 120.6
C3-C8-C17: 120.9
C9-C8-C17: 118.6
C8-C9-C10: 120.9
C9-C10-C11: 119.7
C10-C11-C12: 119.8